# Conformers of COC(=O)[C@]1(C(=O)[C@H]2C[C@H](C)CC[C@@H]([N+](=O)[O-])N2)CCSC1 (computed, isolated molecules, atoms numbered as in the SMILES, hydrogens last, ±0.4 kJ/mol)

| conformer | shape | energy above the lowest (kJ/mol) |
| --- | --- | --- |
| 1 | C1-O2-C3-O4 3°; O2-C3-C5-C6 90°; C3-C5-C6-O7 -125°; C5-C6-C8-C9 146°; C13-C14-N15-O16 89° | 0.0 |
| 2 | C1-O2-C3-O4 -1°; O2-C3-C5-C6 128°; C3-C5-C6-O7 169°; C5-C6-C8-C9 -173°; C13-C14-N15-O16 82° | 1.5 |
| 3 | C1-O2-C3-O4 -4°; O2-C3-C5-C6 -149°; C3-C5-C6-O7 -125°; C5-C6-C8-C9 -147°; C13-C14-N15-O16 89° | 5.7 |
| 4 | C1-O2-C3-O4 3°; O2-C3-C5-C6 -71°; C3-C5-C6-O7 158°; C5-C6-C8-C9 170°; C13-C14-N15-O16 -82° | 7.2 |
| 5 | C1-O2-C3-O4 -3°; O2-C3-C5-C6 -114°; C3-C5-C6-O7 179°; C5-C6-C8-C9 -90°; C13-C14-N15-O16 -94°; hydrogen bond N18-H···O4 2.21 Å | 8.1 |